Conformers (computed, isolated molecules, atoms numbered as in the SMILES, hydrogens last, ±0.4 kJ/mol):

CO[C@@H](c1nncc2c1C[C@H]2B(O)O)[C@@H]1NCCCO1

conformer  shape                                                                                                                                 ΔE (kJ/mol)
1          C1-O2-C3-C4 75°; O2-C3-C4-N5 -156°; C10-C11-B12-O13 40°; C11-B12-O13-H29 1°; C11-B12-O14-H30 -179°; hydrogen bond O13-H···O20 2.03 Å  0.0
2          C1-O2-C3-C4 71°; O2-C3-C4-N5 -146°; C10-C11-B12-O13 -1°; C11-B12-O13-H29 177°; C11-B12-O14-H30 2°                                     7.0
3          C1-O2-C3-C4 73°; O2-C3-C4-N5 -131°; C10-C11-B12-O13 -5°; C11-B12-O13-H29 177°; C11-B12-O14-H30 -177°; C3 on C15 axial                 12.4
4          C1-O2-C3-C4 73°; O2-C3-C4-N5 -128°; C10-C11-B12-O13 170°; C11-B12-O13-H29 -178°; C11-B12-O14-H30 178°; C3 on C15 axial                12.4
5          C1-O2-C3-C4 62°; O2-C3-C4-N5 36°; C10-C11-B12-O13 0°; C11-B12-O13-H29 177°; C11-B12-O14-H30 -177°; C3 on C15 axial                    23.6

N#CC1=CCC[C@@H]1C#N

conformer  shape                    ΔE (kJ/mol)
1          differs in other angles  0.0
2          differs in other angles  1.2

CC(C)(C)Oc1cc(N)n[nH]1

conformer  shape                                                    ΔE (kJ/mol)
1          C1-C2-O5-C6 -173°; C2-O5-C6-C7 -75°; C7-C8-N9-H22 -168°  0.0
2          C1-C2-O5-C6 -64°; C2-O5-C6-C7 3°; C7-C8-N9-H22 46°       2.6

C[C@@H]1CC[C@@H]1C(=O)NC1CC1

conformer  shape                                                   ΔE (kJ/mol)
1          C4-C5-C6-O7 -23°; C5-C6-N8-C9 179°; C6-N8-C9-C10 -75°   0.0
2          C4-C5-C6-O7 -21°; C5-C6-N8-C9 171°; C6-N8-C9-C10 146°   0.7
3          C4-C5-C6-O7 -3°; C5-C6-N8-C9 9°; C6-N8-C9-C10 -81°      2.7
4          C4-C5-C6-O7 -163°; C5-C6-N8-C9 175°; C6-N8-C9-C10 147°  4.0

CC(C)CC[C@@H](Cl)c1ccc(C#N)cc1

conformer  shape                                                                     ΔE (kJ/mol)
1          C1-C2-C4-C5 -62°; C2-C4-C5-C6 -174°; C4-C5-C6-Cl7 177°; C5-C6-C8-C9 115°  0.0
2          C1-C2-C4-C5 -179°; C2-C4-C5-C6 -58°; C4-C5-C6-Cl7 179°; C5-C6-C8-C9 -56°  0.4
3          C1-C2-C4-C5 63°; C2-C4-C5-C6 176°; C4-C5-C6-Cl7 176°; C5-C6-C8-C9 -61°    0.5
4          C1-C2-C4-C5 -180°; C2-C4-C5-C6 55°; C4-C5-C6-Cl7 59°; C5-C6-C8-C9 108°    0.6
5          C1-C2-C4-C5 -174°; C2-C4-C5-C6 176°; C4-C5-C6-Cl7 64°; C5-C6-C8-C9 114°   1.5

CC#C[C@@H]1C(=O)NC(=O)[C@H]1C(C)C

conformer  shape                 ΔE (kJ/mol)
1          C8-C10-C11-C12 -177°  0.0
2          C8-C10-C11-C12 -74°   3.1
3          C8-C10-C11-C12 -64°   4.2